Bond strengths, calculated (isolated molecules, 298.15 K, machine-learned potential, ±0.02 eV)

**C=CC(N)C(=O)NCC**

{"bond": "C-C", "radicals_formed": "C=C[CH]N + CCN[C]=O", "bond_dissociation_enthalpy_ev": 2.923}
{"bond": "C-N", "radicals_formed": "C=C[CH]C(=O)NCC + [NH2]", "bond_dissociation_enthalpy_ev": 3.042}
{"bond": "C-H", "radicals_formed": "C=C[C](N)C(=O)NCC + [H]", "bond_dissociation_enthalpy_ev": 3.267}
{"bond": "C-C", "radicals_formed": "[CH2]NC(=O)C(N)C=C + [CH3]", "bond_dissociation_enthalpy_ev": 3.608}
{"bond": "C-C", "radicals_formed": "[CH]=C + CCNC(=O)[CH]N", "bond_dissociation_enthalpy_ev": 3.833}
{"bond": "C-H", "radicals_formed": "C=CC(N)C(=O)N[CH]C + [H]", "bond_dissociation_enthalpy_ev": 4.026}
{"bond": "C-N", "radicals_formed": "C=CC(N)[C]=O + CC[NH]", "bond_dissociation_enthalpy_ev": 4.261}
{"bond": "C-N", "radicals_formed": "C=CC(N)C([NH])=O + [CH2]C", "bond_dissociation_enthalpy_ev": 4.278}
{"bond": "N-H", "radicals_formed": "C=CC([NH])C(=O)NCC + [H]", "bond_dissociation_enthalpy_ev": 4.384}
{"bond": "C-H", "radicals_formed": "[CH2]CNC(=O)C(N)C=C + [H]", "bond_dissociation_enthalpy_ev": 4.434}
{"bond": "C-H", "radicals_formed": "C=[C]C(N)C(=O)NCC + [H]", "bond_dissociation_enthalpy_ev": 4.739}
{"bond": "N-H", "radicals_formed": "C=CC(N)C(=O)[N]CC + [H]", "bond_dissociation_enthalpy_ev": 4.753}
{"bond": "C-H", "radicals_formed": "[CH]=CC(N)C(=O)NCC + [H]", "bond_dissociation_enthalpy_ev": 4.792}

**C=CC(N)C(=O)NCN**

{"bond": "C-C", "radicals_formed": "C=C[CH]N + NCN[C]=O", "bond_dissociation_enthalpy_ev": 2.924}
{"bond": "C-N", "radicals_formed": "C=C[CH]C(=O)NCN + [NH2]", "bond_dissociation_enthalpy_ev": 3.089}
{"bond": "C-H", "radicals_formed": "C=C[C](N)C(=O)NCN + [H]", "bond_dissociation_enthalpy_ev": 3.255}
{"bond": "C-N", "radicals_formed": "[CH2]NC(=O)C(N)C=C + [NH2]", "bond_dissociation_enthalpy_ev": 3.577}
{"bond": "C-C", "radicals_formed": "[CH]=C + N[CH]C(=O)NCN", "bond_dissociation_enthalpy_ev": 3.809}
{"bond": "C-H", "radicals_formed": "C=CC(N)C(=O)N[CH]N + [H]", "bond_dissociation_enthalpy_ev": 4.050}
{"bond": "C-N", "radicals_formed": "C=CC(N)C([NH])=O + [CH2]N", "bond_dissociation_enthalpy_ev": 4.133}
{"bond": "C-N", "radicals_formed": "C=CC(N)[C]=O + [NH]CN", "bond_dissociation_enthalpy_ev": 4.273}
{"bond": "N-H", "radicals_formed": "C=CC([NH])C(=O)NCN + [H]", "bond_dissociation_enthalpy_ev": 4.386}
{"bond": "N-H", "radicals_formed": "C=CC(N)C(=O)NC[NH] + [H]", "bond_dissociation_enthalpy_ev": 4.431}
{"bond": "C-H", "radicals_formed": "C=[C]C(N)C(=O)NCN + [H]", "bond_dissociation_enthalpy_ev": 4.779}
{"bond": "C-H", "radicals_formed": "[CH]=CC(N)C(=O)NCN + [H]", "bond_dissociation_enthalpy_ev": 4.794}
{"bond": "N-H", "radicals_formed": "C=CC(N)C(=O)[N]CN + [H]", "bond_dissociation_enthalpy_ev": 4.808}

**C=CCC(N)C(=O)NC**

{"bond": "C-C", "radicals_formed": "[CH2]C=C + CNC(=O)[CH]N", "bond_dissociation_enthalpy_ev": 2.632}
{"bond": "C-C", "radicals_formed": "C=CC[CH]N + CN[C]=O", "bond_dissociation_enthalpy_ev": 3.605}
{"bond": "C-N", "radicals_formed": "C=CC[CH]C(=O)NC + [NH2]", "bond_dissociation_enthalpy_ev": 3.655}
{"bond": "C-H", "radicals_formed": "C=CC[C](N)C(=O)NC + [H]", "bond_dissociation_enthalpy_ev": 3.720}
{"bond": "C-H", "radicals_formed": "C=C[CH]C(N)C(=O)NC + [H]", "bond_dissociation_enthalpy_ev": 3.797}
{"bond": "C-H", "radicals_formed": "[CH2]NC(=O)C(N)CC=C + [H]", "bond_dissociation_enthalpy_ev": 4.034}
{"bond": "C-N", "radicals_formed": "C=CCC(N)C([NH])=O + [CH3]", "bond_dissociation_enthalpy_ev": 4.230}
{"bond": "C-N", "radicals_formed": "C=CCC(N)[C]=O + C[NH]", "bond_dissociation_enthalpy_ev": 4.277}
{"bond": "N-H", "radicals_formed": "C=CCC([NH])C(=O)NC + [H]", "bond_dissociation_enthalpy_ev": 4.360}
{"bond": "C-C", "radicals_formed": "[CH]=C + [CH2]C(N)C(=O)NC", "bond_dissociation_enthalpy_ev": 4.431}
{"bond": "C-H", "radicals_formed": "C=[C]CC(N)C(=O)NC + [H]", "bond_dissociation_enthalpy_ev": 4.694}
{"bond": "N-H", "radicals_formed": "C=CCC(N)C(=O)[N]C + [H]", "bond_dissociation_enthalpy_ev": 4.781}
{"bond": "C-H", "radicals_formed": "[CH]=CCC(N)C(=O)NC + [H]", "bond_dissociation_enthalpy_ev": 4.807}

**C=CCNC(=O)C(N)F**

{"bond": "C-H", "radicals_formed": "C=C[CH]NC(=O)C(N)F + [H]", "bond_dissociation_enthalpy_ev": 3.449}
{"bond": "C-N", "radicals_formed": "[CH2]C=C + [NH]C(=O)C(N)F", "bond_dissociation_enthalpy_ev": 3.586}
{"bond": "C-C", "radicals_formed": "C=CCN[C]=O + N[CH]F", "bond_dissociation_enthalpy_ev": 3.719}
{"bond": "C-N", "radicals_formed": "C=CCNC(=O)[CH]F + [NH2]", "bond_dissociation_enthalpy_ev": 3.833}
{"bond": "C-H", "radicals_formed": "C=CCNC(=O)[C](N)F + [H]", "bond_dissociation_enthalpy_ev": 3.834}
{"bond": "C-C", "radicals_formed": "[CH]=C + [CH2]NC(=O)C(N)F", "bond_dissociation_enthalpy_ev": 4.059}
{"bond": "C-N", "radicals_formed": "C=CC[NH] + NC(F)[C]=O", "bond_dissociation_enthalpy_ev": 4.298}
{"bond": "N-H", "radicals_formed": "C=CCNC(=O)C([NH])F + [H]", "bond_dissociation_enthalpy_ev": 4.407}
{"bond": "C-F", "radicals_formed": "C=CCNC(=O)[CH]N + [F]", "bond_dissociation_enthalpy_ev": 4.541}
{"bond": "N-H", "radicals_formed": "C=CC[N]C(=O)C(N)F + [H]", "bond_dissociation_enthalpy_ev": 4.743}
{"bond": "C-H", "radicals_formed": "C=[C]CNC(=O)C(N)F + [H]", "bond_dissociation_enthalpy_ev": 4.747}
{"bond": "C-H", "radicals_formed": "[CH]=CCNC(=O)C(N)F + [H]", "bond_dissociation_enthalpy_ev": 4.843}

**C=CCNC(=O)C(N)N**

{"bond": "C-N", "radicals_formed": "C=CCNC(=O)[CH]N + [NH2]", "bond_dissociation_enthalpy_ev": 3.405}
{"bond": "C-H", "radicals_formed": "C=C[CH]NC(=O)C(N)N + [H]", "bond_dissociation_enthalpy_ev": 3.477}
{"bond": "C-H", "radicals_formed": "C=CCNC(=O)[C](N)N + [H]", "bond_dissociation_enthalpy_ev": 3.551}
{"bond": "C-C", "radicals_formed": "C=CCN[C]=O + N[CH]N", "bond_dissociation_enthalpy_ev": 3.617}
{"bond": "C-N", "radicals_formed": "[CH2]C=C + [NH]C(=O)C(N)N", "bond_dissociation_enthalpy_ev": 3.663}
{"bond": "C-C", "radicals_formed": "[CH]=C + [CH2]NC(=O)C(N)N", "bond_dissociation_enthalpy_ev": 4.037}
{"bond": "C-N", "radicals_formed": "C=CC[NH] + NC(N)[C]=O", "bond_dissociation_enthalpy_ev": 4.342}
{"bond": "N-H", "radicals_formed": "C=CCNC(=O)C([NH])N + [H]", "bond_dissociation_enthalpy_ev": 4.361}
{"bond": "C-H", "radicals_formed": "C=[C]CNC(=O)C(N)N + [H]", "bond_dissociation_enthalpy_ev": 4.745}
{"bond": "N-H", "radicals_formed": "C=CC[N]C(=O)C(N)N + [H]", "bond_dissociation_enthalpy_ev": 4.805}
{"bond": "C-H", "radicals_formed": "[CH]=CCNC(=O)C(N)N + [H]", "bond_dissociation_enthalpy_ev": 4.817}

**C=CCNC(=O)C(N)O**

{"bond": "C-H", "radicals_formed": "C=C[CH]NC(=O)C(N)O + [H]", "bond_dissociation_enthalpy_ev": 3.463}
{"bond": "C-N", "radicals_formed": "C=CCNC(=O)[CH]O + [NH2]", "bond_dissociation_enthalpy_ev": 3.479}
{"bond": "C-H", "radicals_formed": "C=CCNC(=O)[C](N)O + [H]", "bond_dissociation_enthalpy_ev": 3.677}
{"bond": "C-N", "radicals_formed": "[CH2]C=C + [NH]C(=O)C(N)O", "bond_dissociation_enthalpy_ev": 3.693}
{"bond": "C-C", "radicals_formed": "C=CCN[C]=O + N[CH]O", "bond_dissociation_enthalpy_ev": 3.801}
{"bond": "C-O", "radicals_formed": "C=CCNC(=O)[CH]N + [OH]", "bond_dissociation_enthalpy_ev": 3.922}
{"bond": "C-C", "radicals_formed": "[CH]=C + [CH2]NC(=O)C(N)O", "bond_dissociation_enthalpy_ev": 4.057}
{"bond": "N-H", "radicals_formed": "C=CCNC(=O)C([NH])O + [H]", "bond_dissociation_enthalpy_ev": 4.433}
{"bond": "C-N", "radicals_formed": "C=CC[NH] + NC(O)[C]=O", "bond_dissociation_enthalpy_ev": 4.494}
{"bond": "O-H", "radicals_formed": "C=CCNC(=O)C(N)[O] + [H]", "bond_dissociation_enthalpy_ev": 4.672}
{"bond": "C-H", "radicals_formed": "C=[C]CNC(=O)C(N)O + [H]", "bond_dissociation_enthalpy_ev": 4.750}
{"bond": "N-H", "radicals_formed": "C=CC[N]C(=O)C(N)O + [H]", "bond_dissociation_enthalpy_ev": 4.834}
{"bond": "C-H", "radicals_formed": "[CH]=CCNC(=O)C(N)O + [H]", "bond_dissociation_enthalpy_ev": 4.844}

**C=CCNC(=O)CN**

{"bond": "C-H", "radicals_formed": "C=C[CH]NC(=O)CN + [H]", "bond_dissociation_enthalpy_ev": 3.411}
{"bond": "C-C", "radicals_formed": "C=CCN[C]=O + [CH2]N", "bond_dissociation_enthalpy_ev": 3.573}
{"bond": "C-N", "radicals_formed": "[CH2]C=C + [NH]C(=O)CN", "bond_dissociation_enthalpy_ev": 3.574}
{"bond": "C-N", "radicals_formed": "[CH2]C(=O)NCC=C + [NH2]", "bond_dissociation_enthalpy_ev": 3.657}
{"bond": "C-H", "radicals_formed": "C=CCNC(=O)[CH]N + [H]", "bond_dissociation_enthalpy_ev": 3.791}
{"bond": "C-C", "radicals_formed": "[CH]=C + [CH2]NC(=O)CN", "bond_dissociation_enthalpy_ev": 4.038}
{"bond": "C-N", "radicals_formed": "C=CC[NH] + NC[C]=O", "bond_dissociation_enthalpy_ev": 4.241}
{"bond": "N-H", "radicals_formed": "C=CCNC(=O)C[NH] + [H]", "bond_dissociation_enthalpy_ev": 4.323}
{"bond": "N-H", "radicals_formed": "C=CC[N]C(=O)CN + [H]", "bond_dissociation_enthalpy_ev": 4.729}
{"bond": "C-H", "radicals_formed": "C=[C]CNC(=O)CN + [H]", "bond_dissociation_enthalpy_ev": 4.738}
{"bond": "C-H", "radicals_formed": "[CH]=CCNC(=O)CN + [H]", "bond_dissociation_enthalpy_ev": 4.815}

**CC#CCNC(=O)CN**

{"bond": "C-H", "radicals_formed": "CC#C[CH]NC(=O)CN + [H]", "bond_dissociation_enthalpy_ev": 3.544}
{"bond": "C-C", "radicals_formed": "CC#CCN[C]=O + [CH2]N", "bond_dissociation_enthalpy_ev": 3.573}
{"bond": "C-N", "radicals_formed": "[CH2]C#CC + [NH]C(=O)CN", "bond_dissociation_enthalpy_ev": 3.641}
{"bond": "C-N", "radicals_formed": "[CH2]C(=O)NCC#CC + [NH2]", "bond_dissociation_enthalpy_ev": 3.644}
{"bond": "C-H", "radicals_formed": "CC#CCNC(=O)[CH]N + [H]", "bond_dissociation_enthalpy_ev": 3.778}
{"bond": "C-H", "radicals_formed": "[CH2]C#CCNC(=O)CN + [H]", "bond_dissociation_enthalpy_ev": 3.955}
{"bond": "C-N", "radicals_formed": "CC#CC[NH] + NC[C]=O", "bond_dissociation_enthalpy_ev": 4.230}
{"bond": "N-H", "radicals_formed": "CC#CCNC(=O)C[NH] + [H]", "bond_dissociation_enthalpy_ev": 4.324}
{"bond": "N-H", "radicals_formed": "CC#CC[N]C(=O)CN + [H]", "bond_dissociation_enthalpy_ev": 4.753}
{"bond": "C-C", "radicals_formed": "[C]#CC + [CH2]NC(=O)CN", "bond_dissociation_enthalpy_ev": 4.999}
{"bond": "C-C", "radicals_formed": "[CH3] + [C]#CCNC(=O)CN", "bond_dissociation_enthalpy_ev": 5.458}